A relaxed molecule: calculated positions (Å); atoms in the order of the SMILES, hydrogens last

Positions:
C1 5.55 1.14 1.40
N2 4.21 1.55 1.03
C3 3.48 2.23 2.08
C4 3.51 0.72 0.20
C5 2.17 0.57 0.14
C6 1.55 -0.27 -0.85
C7 0.22 -0.47 -0.98
C8 -0.34 -1.31 -2.01
C9 -1.64 -1.63 -2.20
C10 -2.78 -1.26 -1.35
C11 -2.69 -1.24 0.05
C12 -3.79 -0.90 0.82
C13 -5.00 -0.58 0.21
C14 -6.14 -0.22 1.01
N15 -7.06 0.07 1.65
C16 -5.11 -0.63 -1.18
C17 -4.01 -0.97 -1.94
H18 6.05 0.72 0.52
H19 6.12 2.00 1.73
H20 5.55 0.38 2.19
H21 2.67 2.81 1.64
H22 3.06 1.53 2.81
H23 4.15 2.91 2.59
H24 4.13 0.16 -0.49
H25 1.52 1.10 0.83
H26 2.22 -0.79 -1.54
H27 -0.45 0.05 -0.31
H28 0.37 -1.69 -2.74
H29 -1.89 -2.19 -3.09
H30 -1.77 -1.52 0.53
H31 -3.72 -0.89 1.90
H32 -6.06 -0.39 -1.65
H33 -4.10 -1.01 -3.02

Bonds of each atom but hydrogen, with their lengths:
C1: N2 1.45, H18 1.10, H19 1.08, H20 1.10
N2: C1 1.45, C3 1.45, C4 1.37
C3: N2 1.45, H21 1.09, H22 1.10, H23 1.08
C4: N2 1.37, C5 1.35, H24 1.08
C5: C4 1.35, C6 1.44, H25 1.09
C6: C5 1.44, C7 1.35, H26 1.09
C7: C6 1.35, C8 1.44, H27 1.08
C8: C7 1.44, C9 1.35, H28 1.09
C9: C8 1.35, C10 1.47, H29 1.08
C10: C9 1.47, C11 1.40, C17 1.39
C11: C10 1.40, C12 1.39, H30 1.07
C12: C11 1.39, C13 1.39, H31 1.08
C13: C12 1.39, C14 1.44, C16 1.40
C14: C13 1.44, N15 1.16
N15: C14 1.16
C16: C13 1.40, C17 1.38, H32 1.09
C17: C10 1.39, C16 1.38, H33 1.08

Double bonds: C4=C5, C6=C7, C8=C9
Triple bond: C14#N15
Aromatic bonds: C10:C11, C10:C17, C11:C12, C12:C13, C13:C16, C16:C17

C4=C5 E: N2 and C6 on opposite sides
C6=C7 E: C5 and C8 on opposite sides
C8=C9 Z: C7 and C10 on the same side

SMILES: CN(C)/C=C/C=C/C=C\c1ccc(C#N)cc1